**Calculated tautomeric equilibria (isolated molecules, 298.15 K, ±0.5 kcal/mol)**

| tautomer A | tautomer B | ΔH (A to B) (kcal/mol) | ΔG (A to B) (kcal/mol) | B at equilibrium (%) |
| --- | --- | --- | --- | --- |
| Oc1c[nH]c2cc(S)ccc12 | O=C1CN=C2CC(S)=CC=C12 | 19.9 | 20.2 | <1 |
| Oc1c[nH]c2cc(S)ccc12 | O=C1CNC2=CC(=S)CC=C12 | 17.8 | 18.9 | <1 |
| Oc1c[nH]c2cc(S)ccc12 | O=C1CNC2=C1C=CC(=S)C2 | 14.8 | 16.1 | <1 |
| Oc1c[nH]c2cc(S)ccc12 | OC1=CN=C2CC(S)=CC=C12 | 30.2 | 30.6 | <1 |
| CC(=O)CCC(=O)C(C)=O | C=C(O)CCC(=O)C(C)=O | 12.9 | 13.6 | <1 |
| CC(=O)CCC(=O)C(C)=O | C=C(O)CCC(=O)C(=C)O | 17.3 | 19.1 | <1 |
| CC(=O)CCC(=O)C(C)=O | C=C(O)C=CC(O)C(C)=O | 21.3 | 21.8 | <1 |
| CC(=O)CCC(=O)C(C)=O | C=C(O)C(O)=CC=C(C)O | 24.2 | 25.4 | <1 |
| N#Cc1cccc(C(=O)CC=O)c1 | N#Cc1cccc(C(O)=CC=O)c1 | -4.5 | -3.4 | >99 |
| N#Cc1cccc(C(=O)CC=O)c1 | N#Cc1cccc(C(=O)C=CO)c1 | -5.0 | -4.0 | >99 |